## Computed isomers (isolated molecules, 298.15 K, ±0.2 kcal/mol)

### C8H13NO5

| isomer | relative enthalpy (kcal/mol) |
| --- | --- |
| CO/C(COC(C)=O)=N/CCC(=O)O | 0.0 |
| CO/C(COC(C)=O)=N\CCC(=O)O | 3.2 |

### C8H8O4

| isomer | relative enthalpy (kcal/mol) |
| --- | --- |
| C#C[C@]1(C)C[C@@H]1C(=O)OC(=O)O | 0.0 |
| C#C[C@]1(C)C[C@H]1C(=O)OC(=O)O | 0.0 |